# Computed isomers (isolated molecules, 298.15 K)

## C4H5FO3S (±0.4 kcal/mol)

| isomer | relative enthalpy (kcal/mol) |
| --- | --- |
| O=C(O)CC(=S)OCF | 0.0 |
| O=C(O)COC(=S)CF | 6.5 |

## C6H7F3O2 (±0.5 kcal/mol)

| isomer | relative enthalpy (kcal/mol) |
| --- | --- |
| O=C1CCC[C@H]1OC(F)(F)F | 0.0 |
| CCC(=O)/C=C(\O)C(F)(F)F | 1.1 |
| COC(=O)[C@H]1C[C@@H]1C(F)(F)F | 6.3 |
| O=C(/C=C(\O)CF)CC(F)F | 10.2 |
| O=C[C@H]1C[C@H](C(F)(F)F)CO1 | 10.8 |
| O=C(C[C@H]1CO1)CC(F)(F)F | 26.2 |
| O=C(/C=C/[C@H](O)C(F)F)CF | 27.8 |
| COCCC(=C=O)C(F)(F)F | 29.7 |
| CC#CC[C@H](O)OC(F)(F)F | 29.8 |
| C=COCC(=C)OC(F)(F)F | 35.8 |
| C=COC/C=C/OC(F)(F)F | 36.7 |
| OCCC1=C[C@H]1OC(F)(F)F | 51.7 |

## C10H12ClN3O4S (±0.8 kcal/mol)

| isomer | relative enthalpy (kcal/mol) |
| --- | --- |
| CC(=O)[C@H](C(=O)O)[C@@H](c1n[nH]c(Cl)c1C=O)[C@H](N)S | 0.0 |
| C=C(Cl)c1nc(S(C)(=O)=O)nc(NC(C)=O)c1OC | 22.0 |

## C5H10O4S (±0.2 kcal/mol)

| isomer | relative enthalpy (kcal/mol) |
| --- | --- |
| C[S@](=O)C[C@H](O)[C@H](O)C=O | 0.0 |
| C[S@](=O)C[C@@H](O)[C@@H](O)C=O | 0.2 |
| C[S@](=O)C[C@H](O)[C@@H](O)C=O | 0.6 |
| C[S@](=O)C[C@@H](O)[C@H](O)C=O | 0.9 |

## C11H10O2 (±0.6 kcal/mol)

| isomer | relative enthalpy (kcal/mol) |
| --- | --- |
| COc1ccc2cccc(O)c2c1 | 0.0 |
| C=C(C)C(=O)C(=O)c1ccccc1 | 15.7 |
| C#CC[C@H](C(=O)O)c1ccccc1 | 23.8 |
| O=C(O)CC#CCc1ccccc1 | 24.2 |
| C#CCOC(=O)c1cccc(C)c1 | 32.3 |
| C#C[C@H](C(=O)OC)c1ccccc1 | 37.3 |

## C8H12N2O (±0.2 kcal/mol)

| isomer | relative enthalpy (kcal/mol) |
| --- | --- |
| N#C[C@](N)(CC1CC1)[C@@H]1CO1 | 0.0 |
| N#C[C@](N)(CC1CC1)[C@H]1CO1 | 0.4 |

## C13H27N5Si (±0.3 kcal/mol)

| isomer | relative enthalpy (kcal/mol) |
| --- | --- |
| CN(c1ccn[nH]1)[C@H]1CC[C@H]([Si](C)(C)C)[C@@H](NN)C1 | 0.0 |
| CN(c1ccn[nH]1)[C@H]1CC[C@H]([Si](C)(C)C)[C@H](NN)C1 | 0.4 |
| CN(c1ccn[nH]1)[C@H]1CC[C@@H]([Si](C)(C)C)[C@H](NN)C1 | 0.7 |

## C10H15NO2 (±0.2 kcal/mol)

| isomer | relative enthalpy (kcal/mol) |
| --- | --- |
| C#CCC/C(=N\CCC(C)=O)OC | 0.0 |
| C#CCC/C(=N/CCC(C)=O)OC | 4.6 |